A relaxed molecule, calculated positions (pm). Atoms in the order of the SMILES, hydrogens last

CC(=O)[N+](=O)[O-]

Angles: C1–C2–O3 130°, C1–C2–N4 113°, O3–C2–N4 117°, C2–N4–O5 116°, C2–N4–O6 117°, O5–N4–O6 127°

atom x y z
C1 30.6 81.8 -75.2
C2 -7.8 30.2 59.0
O3 -20.6 87.2 161.6
N4 -34.5 -124.0 59.8
O5 -24.9 -181.0 -48.1
O6 -62.4 -174.1 166.5
H7 -48.0 60.2 -147.1
H8 47.4 188.6 -66.9
H9 120.3 31.0 -109.7